Isomers of C10H12N2O4 (computed, isolated molecules, 298.15 K, ±0.7 kcal/mol):

{"isomer": "O=C(CCO)NCc1ccc([N+](=O)[O-])cc1", "relative_enthalpy_kcal_per_mol": 0.0}
{"isomer": "NCCC(=O)OCc1ccc([N+](=O)[O-])cc1", "relative_enthalpy_kcal_per_mol": 3.8}
{"isomer": "NCCOC(=O)Cc1ccc([N+](=O)[O-])cc1", "relative_enthalpy_kcal_per_mol": 3.9}
{"isomer": "CN(Cc1ccc([N+](=O)[O-])cc1)C(=O)CO", "relative_enthalpy_kcal_per_mol": 7.1}
{"isomer": "CO/C(CO)=N/Cc1ccc([N+](=O)[O-])cc1", "relative_enthalpy_kcal_per_mol": 28.2}
{"isomer": "CO/C(Cc1ccc([N+](=O)[O-])cc1)=N/CO", "relative_enthalpy_kcal_per_mol": 23.4}
{"isomer": "COc1ccc(CNC(=O)C[N+](=O)[O-])cc1", "relative_enthalpy_kcal_per_mol": 11.0}
{"isomer": "COCC(=O)NCc1ccc([N+](=O)[O-])cc1", "relative_enthalpy_kcal_per_mol": 11.4}